**Computed effects of one substituent (gas phase, 298.15 K, ±0.02 eV)**

**Bond dissociation enthalpy**

substituent	molecule	product	bond dissociation enthalpy (eV)
methoxycarbonyl	COC(=O)c1cccc2ccc(C(C)C)cc12	COC(=O)c1cc[c]c2ccc(C(C)C)cc12 + [H]	4.896
carboxy	CC(C)c1ccc2cccc(C(=O)O)c2c1	CC(C)c1ccc2[c]ccc(C(=O)O)c2c1 + [H]	4.897
H	CC(C)c1ccc2ccccc2c1	CC(C)c1ccc2[c]cccc2c1 + [H]	4.899
carbamoyl	CC(C)c1ccc2cccc(C(N)=O)c2c1	CC(C)c1ccc2[c]ccc(C(N)=O)c2c1 + [H]	4.900
methylthio	CSc1cccc2ccc(C(C)C)cc12	CSc1cc[c]c2ccc(C(C)C)cc12 + [H]	4.903
methylsulfonyl	CC(C)c1ccc2cccc(S(C)(=O)=O)c2c1	CC(C)c1ccc2[c]ccc(S(C)(=O)=O)c2c1 + [H]	4.904
aminomethyl	CC(C)c1ccc2cccc(CN)c2c1	CC(C)c1ccc2[c]ccc(CN)c2c1 + [H]	4.906
ethyl	CCc1cccc2ccc(C(C)C)cc12	CCc1cc[c]c2ccc(C(C)C)cc12 + [H]	4.906
isopropyl	CC(C)c1ccc2cccc(C(C)C)c2c1	CC(C)c1ccc2[c]ccc(C(C)C)c2c1 + [H]	4.907
methyl	Cc1cccc2ccc(C(C)C)cc12	Cc1cc[c]c2ccc(C(C)C)cc12 + [H]	4.908
ethynyl	C#Cc1cccc2ccc(C(C)C)cc12	C#Cc1cc[c]c2ccc(C(C)C)cc12 + [H]	4.908
mercapto	CC(C)c1ccc2cccc(S)c2c1	CC(C)c1ccc2[c]ccc(S)c2c1 + [H]	4.912
cyano	CC(C)c1ccc2cccc(C#N)c2c1	CC(C)c1ccc2[c]ccc(C#N)c2c1 + [H]	4.912
dimethylamino	CC(C)c1ccc2cccc(N(C)C)c2c1	CC(C)c1ccc2[c]ccc(N(C)C)c2c1 + [H]	4.921
bromo	CC(C)c1ccc2cccc(Br)c2c1	CC(C)c1ccc2[c]ccc(Br)c2c1 + [H]	4.922
acetoxy	CC(=O)Oc1cccc2ccc(C(C)C)cc12	CC(=O)Oc1cc[c]c2ccc(C(C)C)cc12 + [H]	4.925
acetamido	CC(=O)Nc1cccc2ccc(C(C)C)cc12	CC(=O)Nc1cc[c]c2ccc(C(C)C)cc12 + [H]	4.930
methoxy	COc1cccc2ccc(C(C)C)cc12	COc1cc[c]c2ccc(C(C)C)cc12 + [H]	4.937
amino	CC(C)c1ccc2cccc(N)c2c1	CC(C)c1ccc2[c]ccc(N)c2c1 + [H]	4.937
hydroxy	CC(C)c1ccc2cccc(O)c2c1	CC(C)c1ccc2[c]ccc(O)c2c1 + [H]	4.939

substituent	molecule	product	bond dissociation enthalpy (eV)
tert-butyl	CC(C)(C)CC(O)CC(C)(C)C	CC(C)(C)C[CH]CC(C)(C)C + [OH]	3.971
ethyl	CCCC(O)CC(C)(C)C	CCC[CH]CC(C)(C)C + [OH]	4.056
methyl	CCC(O)CC(C)(C)C	CC[CH]CC(C)(C)C + [OH]	4.063
nitro	CC(C)(C)CC(O)C[N+](=O)[O-]	CC(C)(C)C[CH]C[N+](=O)[O-] + [OH]	4.091
mercapto	CC(C)(C)CC(O)CS	CC(C)(C)C[CH]CS + [OH]	4.102
cyclopropyl	CC(C)(C)CC(O)CC1CC1	CC(C)(C)C[CH]CC1CC1 + [OH]	4.104
nitrosooxy	CC(C)(C)CC(O)CON=O	CC(C)(C)C[CH]CON=O + [OH]	4.111
methylsulfonyloxy	CC(C)(C)CC(O)COS(C)(=O)=O	CC(C)(C)C[CH]COS(C)(=O)=O + [OH]	4.111
phenyl	CC(C)(C)CC(O)Cc1ccccc1	CC(C)(C)C[CH]Cc1ccccc1 + [OH]	4.125
diazomethyl	CC(C)(C)CC(O)CC=[N+]=[N-]	CC(C)(C)C[CH]CC=[N+]=[N-] + [OH]	4.126
cyano	CC(C)(C)CC(O)CC#N	CC(C)(C)C[CH]CC#N + [OH]	4.145
hydroxy	CC(C)(C)CC(O)CO	CC(C)(C)C[CH]CO + [OH]	4.149
phosphono	CC(C)(C)CC(O)CP(=O)(O)O	CC(C)(C)C[CH]CP(=O)(O)O + [OH]	4.158
acetyl	CC(=O)CC(O)CC(C)(C)C	CC(=O)C[CH]CC(C)(C)C + [OH]	4.162
ethynyl	C#CCC(O)CC(C)(C)C	C#CC[CH]CC(C)(C)C + [OH]	4.170
carboxy	CC(C)(C)CC(O)CC(=O)O	CC(C)(C)C[CH]CC(=O)O + [OH]	4.188
carbamoyl	CC(C)(C)CC(O)CC(N)=O	CC(C)(C)C[CH]CC(N)=O + [OH]	4.193
amino	CC(C)(C)CC(O)CN	CC(C)(C)C[CH]CN + [OH]	4.221
aminomethyl	CC(C)(C)CC(O)CCN	CC(C)(C)C[CH]CCN + [OH]	4.224
phosphonooxy	CC(C)(C)CC(O)COP(=O)(O)O	CC(C)(C)C[CH]COP(=O)(O)O + [OH]	4.245

**Proton affinity**

substituent	molecule	product	proton affinity (eV)
nitro	COc1nc([N+](=O)[O-])c[nH]1	COc1[nH]cc([N+](=O)[O-])[nH+]1	9.159
cyano	COc1nc(C#N)c[nH]1	COc1[nH]cc(C#N)[nH+]1	9.192
trifluoromethyl	COc1nc(C(F)(F)F)c[nH]1	COc1[nH]cc(C(F)(F)F)[nH+]1	9.331
fluoro	COc1nc(F)c[nH]1	COc1[nH]cc(F)[nH+]1	9.374
carboxy	COc1nc(C(=O)O)c[nH]1	COc1[nH]cc(C(=O)O)[nH+]1	9.637
hydroxy	COc1nc(O)c[nH]1	COc1[nH]cc(O)[nH+]1	9.647
carbamoyl	COc1nc(C(N)=O)c[nH]1	COc1[nH]cc(C(N)=O)[nH+]1	9.661
mercapto	COc1nc(S)c[nH]1	COc1[nH]cc(S)[nH+]1	9.745
methoxycarbonyl	COC(=O)c1c[nH]c(OC)n1	COC(=O)c1c[nH]c(OC)[nH+]1	9.820
methylthio	COc1nc(SC)c[nH]1	COc1[nH]cc(SC)[nH+]1	9.827
vinyl	C=Cc1c[nH]c(OC)n1	C=Cc1c[nH]c(OC)[nH+]1	9.844
methoxy	COc1c[nH]c(OC)n1	COc1c[nH]c(OC)[nH+]1	9.868
phenyl	COc1nc(-c2ccccc2)c[nH]1	COc1[nH]cc(-c2ccccc2)[nH+]1	9.889
amino	COc1nc(N)c[nH]1	COc1[nH]cc(N)[nH+]1	9.889
hydroxymethyl	COc1nc(CO)c[nH]1	COc1[nH]cc(CO)[nH+]1	9.935
methyl	COc1nc(C)c[nH]1	COc1[nH]cc(C)[nH+]1	9.953
dimethylamino	COc1nc(N(C)C)c[nH]1	COc1[nH]cc(N(C)C)[nH+]1	9.971
ethyl	CCc1c[nH]c(OC)n1	CCc1c[nH]c(OC)[nH+]1	9.975
tert-butyl	COc1nc(C(C)(C)C)c[nH]1	COc1[nH]cc(C(C)(C)C)[nH+]1	10.013
benzyl	COc1nc(Cc2ccccc2)c[nH]1	COc1[nH]cc(Cc2ccccc2)[nH+]1	10.054